Bond dissociation enthalpies (computed, gas phase, 298.15 K, from a machine-learned potential, ±2 kJ/mol)

N#Cc1cocc1Cc1ccccc1:

bond	radicals formed	bond dissociation enthalpy (kJ/mol)
C-C	[C]#N + [c]1cocc1Cc1ccccc1	591.6
C-C	N#Cc1[c]coc1 + [CH2]c1ccccc1	422.1
C-C	[CH2]c1cocc1C#N + [c]1ccccc1	386.4
C-H	N#Cc1[c]occ1Cc1ccccc1 + [H]	504.7
C-H	N#Cc1co[c]c1Cc1ccccc1 + [H]	507.1
C-H	N#Cc1cocc1[CH]c1ccccc1 + [H]	346.9
C-H	N#Cc1cocc1Cc1[c]cccc1 + [H]	472.3
C-H	N#Cc1cocc1Cc1c[c]ccc1 + [H]	471.8
C-H	N#Cc1cocc1Cc1cc[c]cc1 + [H]	473.1

N#Cc1cocc1N:

bond	radicals formed	bond dissociation enthalpy (kJ/mol)
C-C	[C]#N + Nc1[c]coc1	593.6
C-N	N#Cc1[c]coc1 + [NH2]	460.2
C-H	N#Cc1[c]occ1N + [H]	504.9
C-H	N#Cc1co[c]c1N + [H]	509.3
N-H	N#Cc1cocc1[NH] + [H]	373.0